Acidities of O=CCC#CCF, calculated (gas phase, 298.15 K, ±0.4 kcal/mol):

ion formed: atom, deprotonation enthalpy (kcal/mol)
O=C[CH-]C#CCF: C, 339.8